Calculated geometry (isolated molecules, Å, at the energy minimum):

18
C7H9FO
C 0.32 -1.69 0.95
C 1.00 0.79 -1.56
C 0.61 -0.20 0.78
H 1.69 -0.04 0.87
H -1.17 0.49 1.79
H -1.72 0.97 -3.20
H 0.85 -2.28 0.19
H 0.22 0.29 2.85
C -1.09 0.28 -1.18
C 0.22 0.27 -0.59
C -0.09 0.62 1.86
H 2.06 0.99 -1.61
F -2.20 -0.15 -0.58
C -1.00 0.79 -2.43
O 0.29 1.11 -2.68
H 0.64 -2.03 1.93
H 0.13 1.68 1.76
H -0.75 -1.89 0.85
SMILES: CC(C)c1cocc1F

19
C7H10O2
H -1.85 1.91 -1.26
H 1.00 -0.31 -2.26
C 0.09 -1.11 1.00
H 0.60 1.74 -0.91
H 0.97 -2.22 2.73
O 1.91 -0.47 2.12
O -1.01 -1.77 0.55
H -1.45 1.97 0.46
C -0.01 0.01 -2.01
H -0.41 0.58 -2.86
H -1.14 -2.56 1.08
C -0.03 0.86 -0.74
H -0.63 -0.87 -1.88
C -1.44 1.34 -0.43
C 0.56 0.11 0.41
H 2.35 1.26 1.08
C 1.66 0.44 1.14
H -2.10 0.49 -0.24
C 0.93 -1.42 2.02
SMILES: CC(C)c1cocc1O

20
C7H9NO3
O -0.97 -1.71 3.14
O -1.60 0.12 2.14
C -0.25 1.11 -2.01
H 1.36 -1.21 -1.83
H -0.12 2.92 0.05
C 0.28 1.94 0.30
O 1.21 -2.47 -0.19
H 0.66 -3.26 1.65
H 0.15 1.78 1.36
H -0.67 2.07 -2.27
C 0.09 -0.51 -0.14
C 0.91 -1.31 -0.86
C -0.13 -1.26 1.07
H -0.75 0.34 -2.61
C -0.42 0.85 -0.52
N -0.96 -0.93 2.20
C 0.56 -2.42 0.99
H 1.35 1.94 0.07
H -1.49 0.88 -0.27
H 0.80 1.12 -2.28
SMILES: CC(C)c1cocc1[N+](=O)[O-]

19
C7H9NO2
H 1.16 -2.27 2.80
H -0.26 -1.34 3.08
C 0.82 1.12 -1.10
H -2.31 -0.81 1.91
N 0.38 -1.76 2.43
H 1.23 -0.85 -1.87
C 0.61 -1.14 1.23
H 1.71 1.14 -0.47
C -0.47 -0.25 0.76
C -1.76 -0.22 1.19
H 0.67 2.13 -1.49
O -2.47 0.72 0.54
H 0.16 0.11 -2.90
C 1.04 0.15 -2.26
C -0.37 0.76 -0.27
H 1.89 0.45 -2.86
O 1.62 -1.34 0.58
H -2.02 2.10 -0.94
C -1.61 1.31 -0.34
SMILES: CCc1cocc1C(N)=O

22
C9H12O
C 1.03 0.10 -2.54
C 0.85 -0.08 2.31
C -1.11 -0.23 0.74
O -2.72 0.89 -0.35
C -1.71 0.66 -1.22
C -0.34 -0.91 1.82
H -1.86 1.02 -2.22
H 2.75 0.07 -1.12
H 1.60 1.48 -0.91
H -3.04 0.43 1.65
H -1.01 -1.12 2.66
H 0.51 0.88 2.71
H 0.41 0.85 -3.01
C 1.76 0.48 -1.29
H 1.40 -0.60 3.09
H 1.53 0.13 1.49
C 0.58 -0.46 -1.22
H 0.02 -1.87 1.46
C -0.69 -0.01 -0.62
H 0.83 -1.49 -1.04
C -2.34 0.34 0.84
H 1.53 -0.58 -3.23
SMILES: CCc1cocc1C1CC1

17
C7H8O2
H -1.52 -2.38 -0.01
C -0.52 -0.39 -0.11
C 0.15 -0.31 -1.44
H 1.95 -1.39 -0.90
O -1.69 -1.16 1.66
C -0.53 0.60 0.94
H 2.12 -0.36 -2.32
C -1.25 0.07 1.97
H -0.10 2.49 1.91
C 1.67 -0.43 -1.34
C 0.06 1.93 0.97
H -0.10 0.64 -1.91
C -1.24 -1.43 0.39
H -1.51 0.44 2.94
H 2.07 0.36 -0.72
H -0.25 -1.11 -2.08
O 0.69 2.43 0.05
SMILES: CCc1cocc1C=O